Enthalpies of isomers, computed (isolated molecules, 298.15 K, ±1.1 kJ/mol)

C8H15ClO2

| isomer | enthalpy above the lowest of these (kJ/mol) |
| --- | --- |
| CC(=O)OCC[C@H](Cl)C(C)C | 32 |
| CC(=O)O[C@H](Cl)CC(C)(C)C | 31 |
| CC(C)(C)[C@H](O)CC(=O)CCl | 86 |
| CC(C)[C@H](Cl)CCCC(=O)O | 0 |
| C=CCCC(CCl)(OC)OC | 220 |
| C[C@H]1C[C@H](C)OCO[C@H](Cl)C1 | 128 |

C9H12N4O3

| isomer | enthalpy above the lowest of these (kJ/mol) |
| --- | --- |
| CO[C@H]1CCN[C@H]1C(=O)Oc1ccnnn1 | 0 |
| CO[C@H]1CCN[C@@H]1C(=O)Oc1ccnnn1 | 5 |

C13H17NO

| isomer | enthalpy above the lowest of these (kJ/mol) |
| --- | --- |
| C=CC/C=C/N(C)COc1ccccc1 | 0 |
| C=CC/C=C\N(C)COc1ccccc1 | 12 |